## Calculated conformers (gas phase, atoms numbered as in the SMILES, hydrogens last, ±0.1 kcal/mol)

### O[C@@H]1CCO[C@@H]2[C@H](C[C@H]3CCCS3)[C@H](OC(F)(F)F)CO[C@H]21

conformer  shape                                                                                               relative energy (kcal/mol)
1          H23-O1-C2-C3 170°; C6-C7-C8-C9 168°; C7-C8-C9-C10 -176°; C7-C14-O15-C16 139°; C14-O15-C16-F17 -65°  0.00
2          H23-O1-C2-C3 172°; C6-C7-C8-C9 87°; C7-C8-C9-C10 -165°; C7-C14-O15-C16 138°; C14-O15-C16-F17 177°   1.81
3          H23-O1-C2-C3 179°; C6-C7-C8-C9 101°; C7-C8-C9-C10 70°; C7-C14-O15-C16 115°; C14-O15-C16-F17 -179°   2.03
4          H23-O1-C2-C3 179°; C6-C7-C8-C9 115°; C7-C8-C9-C10 -63°; C7-C14-O15-C16 123°; C14-O15-C16-F17 61°    3.02

### C[S@@](=O)c1cc(CC(=O)O)n[nH]1

conformer  shape                                                                                                      relative energy (kcal/mol)
1          C1-S2-C4-C5 73°; C5-C6-C7-C8 -52°; C6-C7-C8-O9 15°; C7-C8-O10-H19 -178°                                    0.00
2          C1-S2-C4-C5 74°; C5-C6-C7-C8 44°; C6-C7-C8-O9 -17°; C7-C8-O10-H19 178°                                     0.29
3          C1-S2-C4-C5 71°; C5-C6-C7-C8 -127°; C6-C7-C8-O9 144°; C7-C8-O10-H19 7°; hydrogen bond O10-H···N11 1.90 Å   0.93
4          C1-S2-C4-C5 69°; C5-C6-C7-C8 128°; C6-C7-C8-O9 -146°; C7-C8-O10-H19 -7°; hydrogen bond O10-H···N11 1.89 Å  1.08

### O=C(Nc1cocc1/C=N/O)c1cc2ncccc2cn1

conformer  shape                                                                                                                           relative energy (kcal/mol)
1          O1-C2-N3-C4 0°; C2-N3-C4-C5 0°; C7-C8-C9-N10 180°; C9-N10-O11-H26 180°; O1-C2-C12-C13 0°; hydrogen bond N3-H···N10 2.19 Å       0.00
2          O1-C2-N3-C4 -1°; C2-N3-C4-C5 0°; C7-C8-C9-N10 0°; C9-N10-O11-H26 -180°; O1-C2-C12-C13 0°                                        4.70
3          O1-C2-N3-C4 0°; C2-N3-C4-C5 -1°; C7-C8-C9-N10 -179°; C9-N10-O11-H26 -179°; O1-C2-C12-C13 144°; hydrogen bond N3-H···N10 2.13 Å  6.93

### CC(=O)Nc1cc(Cl)ncc1C(=O)Cl

conformer  shape                                                                                    relative energy (kcal/mol)
1          C1-C2-N4-C5 178°; C2-N4-C5-C6 0°; C10-C11-C12-O13 180°; hydrogen bond N4-H···O13 1.85 Å  0.00
2          C1-C2-N4-C5 -175°; C2-N4-C5-C6 2°; C10-C11-C12-O13 -29°                                  5.77
3          C1-C2-N4-C5 6°; C2-N4-C5-C6 21°; C10-C11-C12-O13 172°; hydrogen bond N4-H···O13 1.89 Å   6.03

### CN(/C=C/[C@@H]1CCc2ccncc2[C@@H]1CN)CCO

conformer  shape                                                                                              relative energy (kcal/mol)
1          C1-N2-C3-C4 -11°; C3-C4-C5-C6 -120°; C13-C14-C15-N16 -51°; C14-C15-N16-H36 59°; C1-N2-C17-C18 78°  0.00
2          C1-N2-C3-C4 -9°; C3-C4-C5-C6 7°; C13-C14-C15-N16 155°; C14-C15-N16-H36 -61°; C1-N2-C17-C18 77°     0.49
3          C1-N2-C3-C4 -8°; C3-C4-C5-C6 -128°; C13-C14-C15-N16 -62°; C14-C15-N16-H36 -66°; C1-N2-C17-C18 78°  0.78
4          C1-N2-C3-C4 -9°; C3-C4-C5-C6 2°; C13-C14-C15-N16 158°; C14-C15-N16-H36 -167°; C1-N2-C17-C18 151°   1.07
5          C1-N2-C3-C4 9°; C3-C4-C5-C6 -129°; C13-C14-C15-N16 62°; C14-C15-N16-H36 -61°; C1-N2-C17-C18 67°    1.79

### CN(/C=C\[C@@H]1CCc2ccncc2[C@H]1CN)CCO

conformer  shape                                                                                                relative energy (kcal/mol)
1          C1-N2-C3-C4 -61°; C3-C4-C5-C6 -48°; C13-C14-C15-N16 -65°; C14-C15-N16-H36 -56°; C1-N2-C17-C18 155°   0.00
2          C1-N2-C3-C4 -150°; C3-C4-C5-C6 -125°; C13-C14-C15-N16 66°; C14-C15-N16-H36 64°; C1-N2-C17-C18 -50°   1.32
3          C1-N2-C3-C4 -66°; C3-C4-C5-C6 -42°; C13-C14-C15-N16 -175°; C14-C15-N16-H36 69°; C1-N2-C17-C18 152°   1.66
4          C1-N2-C3-C4 60°; C3-C4-C5-C6 165°; C13-C14-C15-N16 -178°; C14-C15-N16-H36 160°; C1-N2-C17-C18 -154°  2.54
5          C1-N2-C3-C4 -4°; C3-C4-C5-C6 -97°; C13-C14-C15-N16 -63°; C14-C15-N16-H36 -55°; C1-N2-C17-C18 -74°    2.60